# Geometry and vibrations, computed (gas phase, Å, at the energy minimum)

## N#CCC[C@@H](C#N)CC(=O)O, C7H8N2O2

Harmonic vibrations (cm^-1): 36, 42, 74, 88, 132, 153, 230, 260, 266, 334, 369, 438, 513, 539, 552, 618, 638, 659, 789, 837, 891, 924, 939, 1032, 1068, 1094, 1129, 1169, 1204, 1226, 1278, 1301, 1344, 1355, 1384, 1395, 1437, 1468, 1484, 1495, 1821, 2292, 2300, 3058, 3064, 3067, 3073, 3111, 3116, 3130, 3768
Zero-point energy: 91.5 kcal/mol
Entropy at 298.15 K (vibrations below 60 cm^-1 counted as 60): 445.7 J/(mol K)
Rotational constants (GHz): 1.445, 0.725, 0.548

19
N#CCC[C@@H](C#N)CC(=O)O C7H8N2O2
H 2.4985 1.3986 2.9646
H -1.7754 -1.4329 -1.6694
H -1.4260 -0.9105 0.7314
H -1.1487 -2.8229 -0.7938
C 0.2094 -1.9060 -2.0790
C -0.2211 0.5116 -0.3464
C -0.5675 -0.9252 0.0587
N -2.2660 1.5456 -1.6236
C -0.9061 -1.8183 -1.1357
H 0.2007 2.4348 0.5623
H 0.2845 -1.3371 0.5957
O 2.2067 0.1975 1.0462
H -0.6672 1.3432 1.6130
O 1.6376 1.6793 2.6289
C 0.1182 1.3884 0.8581
N 1.1059 -1.9407 -2.8078
C -1.3490 1.1061 -1.0729
H 0.6381 0.4904 -1.0200
C 1.4274 0.9980 1.4897

## C=CO[C@@H](Br)/C=C/Br, C5H6Br2O

Harmonic vibrations (cm^-1): 55, 103, 114, 144, 162, 217, 255, 304, 349, 533, 626, 646, 705, 794, 810, 862, 955, 974, 982, 994, 1134, 1195, 1228, 1254, 1311, 1364, 1392, 1447, 1670, 1686, 3091, 3183, 3206, 3228, 3245, 3278
Zero-point energy: 62.2 kcal/mol
Entropy at 298.15 K (vibrations below 60 cm^-1 counted as 60): 417.2 J/(mol K)
Rotational constants (GHz): 1.726, 0.349, 0.297

14
C=CO[C@@H](Br)/C=C/Br C5H6Br2O
C 0.4586 0.4049 0.0754
C -0.1142 1.7038 0.5143
H 0.9908 -3.4288 -0.4516
O -0.5292 -0.4360 -0.3827
C -0.2357 -1.7685 -0.5018
H -1.1282 -2.3101 -0.7726
C -1.4140 1.9671 0.4532
H 1.8531 -1.8312 -0.0972
H -2.1500 1.2757 0.0787
H 0.5922 2.4304 0.8896
H 1.0610 -0.0647 0.8513
C 0.9422 -2.3592 -0.3280
Br 1.7918 0.8046 -1.3492
Br -2.1186 3.6120 1.0205

## N#CC/C=C(/c1ccncc1)C1CC1, C12H12N2

Harmonic vibrations (cm^-1): 26, 52, 60, 70, 103, 166, 195, 244, 293, 331, 339, 358, 387, 423, 500, 563, 608, 642, 676, 723, 755, 800, 828, 832, 878, 884, 886, 931, 943, 974, 983, 1005, 1005, 1011, 1065, 1091, 1093, 1097, 1110, 1133, 1140, 1206, 1224, 1236, 1244, 1252, 1301, 1321, 1344, 1359, 1422, 1445, 1473, 1475, 1515, 1531, 1597, 1643, 1695, 2294, 3066, 3130, 3139, 3142, 3149, 3172, 3174, 3176, 3200, 3202, 3230, 3244
Zero-point energy: 132.7 kcal/mol
Entropy at 298.15 K (vibrations below 60 cm^-1 counted as 60): 473.3 J/(mol K)
Rotational constants (GHz): 1.245, 0.417, 0.344

26
N#CC/C=C(/c1ccncc1)C1CC1 C12H12N2
C -1.0562 -0.6474 0.1441
H -2.1771 0.9513 1.0667
C 1.8421 2.7008 1.7302
H -0.2562 0.8034 2.1942
H 1.4216 -0.7596 -2.8439
H 2.6550 0.8663 1.1738
N -3.6044 -1.7842 -0.2746
C 0.2904 -0.0722 0.3680
H 3.0790 0.6760 -1.5972
C 0.5372 0.6413 1.4756
H 1.7216 1.7872 -1.1029
C -3.4499 -0.6137 0.3496
C -2.2198 -0.0125 0.5793
H 2.1398 0.9777 2.8538
N 1.7955 3.8523 1.6360
C -2.4887 -2.3833 -0.6979
C 2.0307 0.7853 -1.3634
C 1.0459 -0.0698 -2.1041
H 1.9504 -1.2304 -0.4675
C 1.3408 -0.3550 -0.6577
H -0.3563 -2.3971 -0.9066
H -2.6220 -3.3298 -1.2060
C 1.8717 1.2382 1.8294
C -1.2136 -1.8609 -0.5254
H -4.3594 -0.1259 0.6756
H 0.0819 0.3622 -2.3290

## N#CC/C=C(\c1ccncc1)C1CC1, C12H12N2

Harmonic vibrations (cm^-1): 42, 48, 65, 82, 102, 152, 192, 242, 284, 326, 345, 366, 387, 432, 522, 565, 602, 651, 682, 722, 766, 791, 837, 843, 859, 884, 897, 914, 944, 953, 988, 1007, 1009, 1036, 1053, 1082, 1090, 1097, 1110, 1137, 1155, 1205, 1217, 1234, 1243, 1249, 1281, 1327, 1356, 1373, 1428, 1441, 1472, 1474, 1515, 1531, 1594, 1643, 1704, 2294, 3061, 3115, 3144, 3157, 3160, 3174, 3176, 3184, 3195, 3206, 3235, 3250
Zero-point energy: 132.8 kcal/mol
Entropy at 298.15 K (vibrations below 60 cm^-1 counted as 60): 472.3 J/(mol K)
Rotational constants (GHz): 0.706, 0.652, 0.366

26
N#CC/C=C(\c1ccncc1)C1CC1 C12H12N2
H -0.9226 -1.2868 -1.8313
H 0.6501 -1.3743 -3.7214
C 0.0923 -0.9738 -1.6229
C 0.4754 3.4442 0.0859
C 1.0528 -1.0665 -2.7693
C -2.2041 0.4497 2.3230
H 1.9461 -2.0091 -0.9802
C 0.9537 1.1659 -0.7138
H -1.5936 1.7225 0.7078
C -0.5401 -1.4289 1.3015
H 0.9046 1.8366 1.3334
H -2.8839 1.1797 2.7429
C -0.6008 -0.1943 0.6543
H 0.1019 -2.2152 0.9314
C -1.4702 0.7589 1.1835
C 0.1937 0.0723 -0.5703
C -1.3096 -1.6354 2.4387
C 1.2040 2.2004 0.3519
N -2.1338 -0.7216 2.9588
H 1.8572 -0.3507 -2.8304
C 1.1174 -2.0855 -1.6686
N -0.1227 4.4090 -0.1339
H 1.4569 1.3347 -1.6565
H 2.2671 2.4391 0.3967
H 0.7722 -3.0879 -1.8706
H -1.2641 -2.5832 2.9596

## C=CCC(=O)N(C)Cc1ccc(OC)cc1, C13H17NO2

Harmonic vibrations (cm^-1): 21, 37, 59, 74, 85, 102, 107, 142, 173, 192, 196, 253, 277, 298, 354, 358, 421, 425, 442, 477, 499, 526, 559, 572, 606, 646, 716, 727, 776, 801, 834, 840, 860, 925, 945, 948, 966, 974, 988, 1018, 1024, 1032, 1082, 1086, 1124, 1141, 1156, 1183, 1194, 1199, 1213, 1236, 1248, 1289, 1308, 1325, 1334, 1349, 1366, 1384, 1446, 1457, 1460, 1475, 1480, 1482, 1493, 1498, 1506, 1518, 1543, 1555, 1628, 1662, 1690, 1707, 3022, 3026, 3045, 3052, 3081, 3090, 3099, 3137, 3140, 3155, 3158, 3167, 3184, 3184, 3205, 3218, 3236
Zero-point energy: 174.8 kcal/mol
Entropy at 298.15 K (vibrations below 60 cm^-1 counted as 60): 539.6 J/(mol K)
Rotational constants (GHz): 0.957, 0.291, 0.265

33
C=CCC(=O)N(C)Cc1ccc(OC)cc1 C13H17NO2
C 2.1969 0.2014 -1.6032
H 2.7447 -1.2494 0.4748
H -0.4555 1.5945 -0.7635
C -0.4245 -0.4113 1.3708
C -0.9140 -2.8508 0.1423
O -3.1815 -2.7553 0.6851
H -1.2603 2.6118 -2.0781
C -1.7167 -0.9313 1.3628
H -0.2309 0.5395 1.8506
C 0.6304 -1.0913 0.7677
C 1.9106 1.8719 0.2255
H -4.4234 -1.0964 0.7861
H 1.1723 -2.8653 -0.3144
H -5.1372 -2.6884 1.1244
O 1.6784 2.1166 1.4027
C -1.9620 -2.1565 0.7460
H 1.3193 -0.3909 -1.8709
C -4.2648 -2.0609 1.2715
C 2.0112 -0.4891 0.7484
H 0.7155 3.9728 -2.3056
N 2.1292 0.6022 -0.2141
C 1.9686 2.9977 -0.7880
H 2.2303 1.0636 -2.2573
C -0.3903 2.4131 -1.4696
C 0.7061 3.1599 -1.5885
H -4.1044 -1.9061 2.3396
H 2.2682 -0.0856 1.7237
H 3.0885 -0.4051 -1.7690
H 2.8209 2.8829 -1.4613
H -2.5105 -0.3791 1.8416
C 0.3649 -2.3172 0.1555
H 2.1434 3.9028 -0.2075
H -1.1237 -3.8007 -0.3279

## C(=N/[C@@H]1CCC[C@@H]2SOC[C@@H]21)/[C@H]1CCOC1, C12H19NO2S

Harmonic vibrations (cm^-1): 9, 27, 37, 66, 95, 113, 163, 192, 249, 275, 288, 301, 328, 340, 373, 413, 484, 502, 551, 568, 610, 633, 660, 703, 739, 752, 812, 855, 876, 895, 906, 923, 932, 952, 957, 972, 994, 1000, 1010, 1024, 1033, 1051, 1072, 1114, 1116, 1125, 1129, 1155, 1167, 1186, 1192, 1217, 1225, 1237, 1253, 1282, 1289, 1293, 1307, 1314, 1323, 1342, 1349, 1350, 1364, 1369, 1378, 1384, 1396, 1399, 1418, 1421, 1491, 1495, 1496, 1503, 1515, 1515, 1528, 1708, 2983, 2997, 3012, 3019, 3023, 3035, 3043, 3045, 3062, 3064, 3066, 3084, 3090, 3095, 3103, 3111, 3124, 3131, 3140
Zero-point energy: 190.6 kcal/mol
Entropy at 298.15 K (vibrations below 60 cm^-1 counted as 60): 513.6 J/(mol K)
Rotational constants (GHz): 0.867, 0.247, 0.216

35
C(=N/[C@@H]1CCC[C@@H]2SOC[C@@H]21)/[C@H]1CCOC1 C12H19NO2S
H 3.4834 -0.5490 1.5153
C 1.8496 0.1921 -0.2410
C 1.7033 0.6567 1.1801
C -1.2049 0.9861 -2.2306
H -2.2144 -2.5009 0.3758
O -2.2117 1.9954 -2.2549
C -0.3066 -0.7470 -0.5145
H -2.9964 0.1002 0.4416
H -2.4663 -3.3685 -1.1277
H 4.3561 0.9203 3.2152
H 2.8256 0.4184 -0.6762
N 1.0223 -0.3994 -1.0036
C -2.1657 -2.4059 -0.7136
H -1.4038 0.2263 -2.9918
H -4.1505 -1.5442 -0.9170
H -0.3157 -0.8912 0.5731
C 3.3383 1.1042 2.8830
C -3.1190 -1.3164 -1.1888
H -0.2627 1.4797 -2.4498
H -0.0420 -2.8426 -0.8323
H 2.2426 -0.7937 2.7471
S -3.5924 1.4080 -1.4865
H -0.6812 -1.9902 -2.2255
C -0.7436 -2.0654 -1.1378
H -3.0899 -1.2650 -2.2788
H -1.0181 1.2388 -0.1518
C -1.2625 0.4097 -0.8229
C 2.7164 -0.0512 2.1087
H 2.7206 1.3743 3.7474
H 0.6868 0.5190 1.5390
H 2.2049 2.6545 0.3545
C 2.1048 2.1474 1.3124
C -2.7406 0.0490 -0.6175
H 1.3651 2.6794 1.9186
O 3.3682 2.1708 1.9507